**Bonds broken and formed (calculated, gas phase, 298.15 K, bond dissociation enthalpies in kJ/mol, from a machine-learned potential, ±2 kJ/mol)**

OCC(Cl)c1ccc(C(F)(F)F)cc1 + hydrogen, [H][H] → CC(Cl)c1ccc(C(F)(F)F)cc1 + water, O: ΔH -87.5 kJ/mol
  broken: C-O in OCC(Cl)c1ccc(C(F)(F)F)cc1 399.5, H-H in hydrogen, [H][H] 435.4
  formed: C-H in CC(Cl)c1ccc(C(F)(F)F)cc1 426.0, O-H in water, O 496.4

NC(=O)C1CCC(CF)CC1 + chlorine, ClCl → NC(=O)C1CCC(Cl)(CF)CC1 + hydrogen chloride, Cl: ΔH -136.7 kJ/mol
  broken: C-H in NC(=O)C1CCC(CF)CC1 409.5, Cl-Cl in chlorine, ClCl 242.0
  formed: C-Cl in NC(=O)C1CCC(Cl)(CF)CC1 357.1, H-Cl in hydrogen chloride, Cl 431.1

CC(C)C1CC(Cl)CO1 + ammonia, N → CC(C)C1CC(N)CO1 + hydrogen chloride, Cl: ΔH 11.3 kJ/mol
  broken: C-Cl in CC(C)C1CC(Cl)CO1 347.1, N-H in ammonia, N 448.6
  formed: C-N in CC(C)C1CC(N)CO1 353.3, Cl-H in hydrogen chloride, Cl 431.1

O=[N+]([O-])c1ccc(CC(Cl)C2CCC2)cc1 + water, O → O=[N+]([O-])c1ccc(CO)cc1 + chloromethylcyclobutane, ClCC1CCC1: ΔH 71.0 kJ/mol
  broken: C-C in O=[N+]([O-])c1ccc(CC(Cl)C2CCC2)cc1 314.5, O-H in water, O 496.4
  formed: C-O in O=[N+]([O-])c1ccc(CO)cc1 336.5, C-H in chloromethylcyclobutane, ClCC1CCC1 403.4

Cc1ccc(-c2ccccc2)nn1 + water, O → phenol, Oc1ccccc1 + Cc1cccnn1: ΔH 58.3 kJ/mol
  broken: C-C in Cc1ccc(-c2ccccc2)nn1 482.8, O-H in water, O 496.4
  formed: C-O in phenol, Oc1ccccc1 465.9, C-H in Cc1cccnn1 455.0

CC(C)(C)C1CCC([N+](=O)[O-])CC1 + methane, C → ethane, CC + CC(C)C1CCC([N+](=O)[O-])CC1: ΔH 16.1 kJ/mol
  broken: C-C in CC(C)(C)C1CCC([N+](=O)[O-])CC1 358.5, C-H in methane, C 438.0
  formed: C-C in ethane, CC 376.5, C-H in CC(C)C1CCC([N+](=O)[O-])CC1 403.9